# Conformers, computed (isolated molecules, atoms numbered as in the SMILES, hydrogens last, machine-learned potential, ±0.1 kcal/mol)

## CO/C(CCC#N)=N\CC1CC1

| conformer | shape | relative energy (kcal/mol) |
| --- | --- | --- |
| 1 | C1-O2-C3-C4 -4°; O2-C3-C4-C5 -180°; C3-C4-C5-C6 180°; C3-N8-C9-C10 -178°; N8-C9-C10-C11 -36° | 0.00 |
| 2 | C1-O2-C3-C4 5°; O2-C3-C4-C5 179°; C3-C4-C5-C6 180°; C3-N8-C9-C10 -101°; N8-C9-C10-C11 156° | 0.34 |
| 3 | C1-O2-C3-C4 -8°; O2-C3-C4-C5 -179°; C3-C4-C5-C6 -179°; C3-N8-C9-C10 82°; N8-C9-C10-C11 149° | 0.51 |
| 4 | C1-O2-C3-C4 -5°; O2-C3-C4-C5 175°; C3-C4-C5-C6 -68°; C3-N8-C9-C10 -172°; N8-C9-C10-C11 35° | 0.54 |

## CO/C(CCC#N)=N/C[C@@H]1CO1

| conformer | shape | relative energy (kcal/mol) |
| --- | --- | --- |
| 1 | C1-O2-C3-C4 179°; O2-C3-C4-C5 60°; C3-C4-C5-C6 -179°; C3-N8-C9-C10 86°; N8-C9-C10-C11 21° | 0.00 |
| 2 | C1-O2-C3-C4 177°; O2-C3-C4-C5 -68°; C3-C4-C5-C6 -66°; C3-N8-C9-C10 87°; N8-C9-C10-C11 20° | 0.59 |
| 3 | C1-O2-C3-C4 -178°; O2-C3-C4-C5 73°; C3-C4-C5-C6 67°; C3-N8-C9-C10 -91°; N8-C9-C10-C11 152° | 0.97 |
| 4 | C1-O2-C3-C4 -178°; O2-C3-C4-C5 83°; C3-C4-C5-C6 -178°; C3-N8-C9-C10 -94°; N8-C9-C10-C11 151° | 1.88 |
| 5 | C1-O2-C3-C4 -179°; O2-C3-C4-C5 55°; C3-C4-C5-C6 62°; C3-N8-C9-C10 105°; N8-C9-C10-C11 -104° | 2.09 |

## CO/C(CCC#N)=N\C[C@@H]1CO1

| conformer | shape | relative energy (kcal/mol) |
| --- | --- | --- |
| 1 | C1-O2-C3-C4 37°; O2-C3-C4-C5 177°; C3-C4-C5-C6 70°; C3-N8-C9-C10 83°; N8-C9-C10-C11 27° | 0.00 |
| 2 | C1-O2-C3-C4 30°; O2-C3-C4-C5 175°; C3-C4-C5-C6 -179°; C3-N8-C9-C10 85°; N8-C9-C10-C11 28° | 0.41 |
| 3 | C1-O2-C3-C4 0°; O2-C3-C4-C5 -179°; C3-C4-C5-C6 -180°; C3-N8-C9-C10 179°; N8-C9-C10-C11 -97° | 0.83 |
| 4 | C1-O2-C3-C4 -1°; O2-C3-C4-C5 177°; C3-C4-C5-C6 -68°; C3-N8-C9-C10 -176°; N8-C9-C10-C11 22° | 1.05 |
| 5 | C1-O2-C3-C4 -18°; O2-C3-C4-C5 -178°; C3-C4-C5-C6 -179°; C3-N8-C9-C10 -112°; N8-C9-C10-C11 147° | 1.05 |

## CO/C(CCC#N)=N/CCCl

| conformer | shape | relative energy (kcal/mol) |
| --- | --- | --- |
| 1 | C1-O2-C3-C4 180°; O2-C3-C4-C5 56°; C3-C4-C5-C6 179°; C3-N8-C9-C10 106°; N8-C9-C10-Cl11 -70° | 0.00 |
| 2 | C1-O2-C3-C4 -177°; O2-C3-C4-C5 72°; C3-C4-C5-C6 62°; C3-N8-C9-C10 126°; N8-C9-C10-Cl11 175° | 0.60 |
| 3 | C1-O2-C3-C4 -178°; O2-C3-C4-C5 68°; C3-C4-C5-C6 63°; C3-N8-C9-C10 177°; N8-C9-C10-Cl11 178° | 1.07 |
| 4 | C1-O2-C3-C4 -178°; O2-C3-C4-C5 28°; C3-C4-C5-C6 61°; C3-N8-C9-C10 109°; N8-C9-C10-Cl11 -69° | 1.32 |

## CO/C(CCC#N)=N\CCCl

| conformer | shape | relative energy (kcal/mol) |
| --- | --- | --- |
| 1 | C1-O2-C3-C4 17°; O2-C3-C4-C5 180°; C3-C4-C5-C6 180°; C3-N8-C9-C10 113°; N8-C9-C10-Cl11 -67° | 0.00 |
| 2 | C1-O2-C3-C4 -3°; O2-C3-C4-C5 178°; C3-C4-C5-C6 -180°; C3-N8-C9-C10 -175°; N8-C9-C10-Cl11 67° | 0.19 |
| 3 | C1-O2-C3-C4 -6°; O2-C3-C4-C5 -180°; C3-C4-C5-C6 -179°; C3-N8-C9-C10 84°; N8-C9-C10-Cl11 177° | 0.50 |
| 4 | C1-O2-C3-C4 4°; O2-C3-C4-C5 -173°; C3-C4-C5-C6 70°; C3-N8-C9-C10 178°; N8-C9-C10-Cl11 180° | 0.62 |
| 5 | C1-O2-C3-C4 -3°; O2-C3-C4-C5 -177°; C3-C4-C5-C6 -180°; C3-N8-C9-C10 80°; N8-C9-C10-Cl11 61° | 1.29 |

## CO/C(CCC#N)=N\CN

| conformer | shape | relative energy (kcal/mol) |
| --- | --- | --- |
| 1 | C1-O2-C3-C4 -1°; O2-C3-C4-C5 -180°; C3-C4-C5-C6 180°; C3-N8-C9-N10 -180°; N8-C9-N10-H20 58° | 0.00 |
| 2 | C1-O2-C3-C4 -7°; O2-C3-C4-C5 113°; C3-C4-C5-C6 -66°; C3-N8-C9-N10 -178°; N8-C9-N10-H20 -57° | 1.89 |
| 3 | C1-O2-C3-C4 5°; O2-C3-C4-C5 -180°; C3-C4-C5-C6 179°; C3-N8-C9-N10 167°; N8-C9-N10-H20 175° | 2.12 |
| 4 | C1-O2-C3-C4 22°; O2-C3-C4-C5 79°; C3-C4-C5-C6 -176°; C3-N8-C9-N10 175°; N8-C9-N10-H20 58° | 2.40 |